**Computed conformers (gas phase, atoms numbered as in the SMILES, hydrogens last, ±0.1 kcal/mol)**

CS(=O)(=O)[C@H]1C[C@H]1C1CC1:

conformer: shape | ΔE (kcal/mol)
- 1: C1-S2-C5-C6 -140°; C6-C7-C8-C9 -114° | 0.00
- 2: C1-S2-C5-C6 89°; C6-C7-C8-C9 174° | 1.30
- 3: C1-S2-C5-C6 -133°; C6-C7-C8-C9 6° | 1.50
- 4: C1-S2-C5-C6 -5°; C6-C7-C8-C9 -16° | 4.47

CS(=O)(=O)[C@H]1C[C@@H]1C1CC1:

- 1: C1-S2-C5-C6 81°; C6-C7-C8-C9 59° | 0.00
- 2: C1-S2-C5-C6 82°; C6-C7-C8-C9 -53° | 0.04
- 3: C1-S2-C5-C6 -148°; C6-C7-C8-C9 55° | 0.06
- 4: C1-S2-C5-C6 -147°; C6-C7-C8-C9 -127° | 0.26
- 5: C1-S2-C5-C6 -148°; C6-C7-C8-C9 113° | 0.32

C=C(CO/C=C\CCl)c1ccc(OC)cc1:

- 1: C1-C2-C3-O4 -133°; C2-C3-O4-C5 62°; C3-O4-C5-C6 -145°; C5-C6-C7-Cl8 119°; C1-C2-C9-C10 -154° | 0.00
- 2: C1-C2-C3-O4 -134°; C2-C3-O4-C5 63°; C3-O4-C5-C6 -146°; C5-C6-C7-Cl8 121°; C1-C2-C9-C10 -150° | 0.05
- 3: C1-C2-C3-O4 -132°; C2-C3-O4-C5 64°; C3-O4-C5-C6 -136°; C5-C6-C7-Cl8 -117°; C1-C2-C9-C10 -145° | 0.53
- 4: C1-C2-C3-O4 -8°; C2-C3-O4-C5 -77°; C3-O4-C5-C6 165°; C5-C6-C7-Cl8 -104°; C1-C2-C9-C10 -149° | 0.98

O[C@H]1[C@H](CNc2cccnc2)CS[C@@H]1/N=C/[C@H]1NC[C@H]2NCC[C@H]12:

- 1: H25-O1-C2-C3 -172°; C2-C3-C4-N5 71°; C3-C4-N5-C6 -177°; C4-N5-C6-C7 166°; S13-C14-N15-C16 14°; hydrogen bond N5-H···O1 2.09 Å; hydrogen bond N18-H···N15 2.26 Å | 0.00
- 2: H25-O1-C2-C3 175°; C2-C3-C4-N5 71°; C3-C4-N5-C6 -175°; C4-N5-C6-C7 165°; S13-C14-N15-C16 104°; hydrogen bond N5-H···O1 2.09 Å; hydrogen bond N18-H···N15 2.23 Å | 1.10
- 3: H25-O1-C2-C3 -174°; C2-C3-C4-N5 175°; C3-C4-N5-C6 -89°; C4-N5-C6-C7 16°; S13-C14-N15-C16 11°; hydrogen bond N18-H···N15 2.25 Å | 1.19
- 4: H25-O1-C2-C3 -179°; C2-C3-C4-N5 65°; C3-C4-N5-C6 -148°; C4-N5-C6-C7 -151°; S13-C14-N15-C16 118° | 1.85
- 5: H25-O1-C2-C3 174°; C2-C3-C4-N5 -180°; C3-C4-N5-C6 -175°; C4-N5-C6-C7 -18°; S13-C14-N15-C16 112°; hydrogen bond N18-H···N15 2.22 Å | 2.40

O[C@H]1[C@H](CNc2cccnc2)CS[C@@H]1/N=C/[C@H]1NC[C@@H]2NCC[C@H]12:

- 1: H25-O1-C2-C3 -170°; C2-C3-C4-N5 73°; C3-C4-N5-C6 69°; C4-N5-C6-C7 26°; S13-C14-N15-C16 6°; hydrogen bond N5-H···O1 2.28 Å | 0.00
- 2: H25-O1-C2-C3 -172°; C2-C3-C4-N5 -63°; C3-C4-N5-C6 112°; C4-N5-C6-C7 -27°; S13-C14-N15-C16 11° | 0.75
- 3: H25-O1-C2-C3 43°; C2-C3-C4-N5 59°; C3-C4-N5-C6 89°; C4-N5-C6-C7 164°; S13-C14-N15-C16 120° | 1.79
- 4: H25-O1-C2-C3 176°; C2-C3-C4-N5 72°; C3-C4-N5-C6 -176°; C4-N5-C6-C7 -18°; S13-C14-N15-C16 117°; hydrogen bond N5-H···O1 2.09 Å | 2.01
- 5: H25-O1-C2-C3 177°; C2-C3-C4-N5 71°; C3-C4-N5-C6 -174°; C4-N5-C6-C7 -19°; S13-C14-N15-C16 116°; hydrogen bond N5-H···O1 2.08 Å | 2.03

O[C@H]1[C@H](CNc2cccnc2)CS[C@@H]1/N=C/[C@@H]1NC[C@@H]2NCC[C@@H]12:

- 1: H25-O1-C2-C3 -170°; C2-C3-C4-N5 69°; C3-C4-N5-C6 -175°; C4-N5-C6-C7 -18°; S13-C14-N15-C16 13°; hydrogen bond N5-H···O1 2.08 Å | 0.00
- 2: H25-O1-C2-C3 -170°; C2-C3-C4-N5 69°; C3-C4-N5-C6 -173°; C4-N5-C6-C7 -18°; S13-C14-N15-C16 11°; hydrogen bond N5-H···O1 2.07 Å | 0.03
- 3: H25-O1-C2-C3 174°; C2-C3-C4-N5 72°; C3-C4-N5-C6 -174°; C4-N5-C6-C7 165°; S13-C14-N15-C16 114°; hydrogen bond N5-H···O1 2.09 Å; hydrogen bond N18-H···N15 2.24 Å | 1.72
- 4: H25-O1-C2-C3 -170°; C2-C3-C4-N5 71°; C3-C4-N5-C6 -173°; C4-N5-C6-C7 -18°; S13-C14-N15-C16 9°; hydrogen bond N5-H···O1 2.09 Å | 2.18
- 5: H25-O1-C2-C3 -170°; C2-C3-C4-N5 -57°; C3-C4-N5-C6 -175°; C4-N5-C6-C7 18°; S13-C14-N15-C16 13° | 2.24